# Bonds broken and formed, calculated (gas phase, 298.15 K, bond dissociation enthalpies in kJ/mol, machine-learned potential, ±2 kJ/mol)

CC(=O)CC(O)C(C)O + Cl (hydrogen chloride) -> CC(O)C(O)Cl + CC(C)=O (acetone); broken C-C in CC(=O)CC(O)C(C)O 356, Cl-H in Cl (hydrogen chloride) 431; formed C-Cl in CC(O)C(O)Cl 362, C-H in CC(C)=O (acetone) 403; ΔH 787 - 765 = 22 kJ/mol

CCS(=O)(=O)NCN + N (ammonia) -> NCN + CCS(N)(=O)=O; broken C-N in CCS(=O)(=O)NCN 357, N-H in N (ammonia) 449; formed C-N in NCN 342, N-H in CCS(N)(=O)=O 443; ΔH 806 - 785 = 21 kJ/mol

O=C(O)C1CCNC1 + S (hydrogen sulfide) -> SC1CCNC1 + O=CO (formic acid); broken C-C in O=C(O)C1CCNC1 381, S-H in S (hydrogen sulfide) 380; formed C-S in SC1CCNC1 303, C-H in O=CO (formic acid) 412; ΔH 761 - 715 = 46 kJ/mol